Vibrations of CC(C)(C/C=N/O)[C@@H]1CC[C@@H]1CCc1c[nH]nn1, C13H22N4O, calculated (isolated molecules, harmonic)

Harmonic vibrations (cm^-1): 35, 43, 73, 91, 105, 129, 133, 142, 188, 205, 219, 240, 257, 274, 292, 302, 330, 338, 352, 359, 378, 412, 467, 529, 568, 588, 618, 650, 656, 682, 702, 729, 741, 776, 805, 834, 875, 902, 918, 935, 949, 954, 964, 971, 988, 991, 1001, 1015, 1026, 1043, 1056, 1071, 1087, 1096, 1112, 1135, 1140, 1180, 1203, 1211, 1216, 1242, 1243, 1259, 1265, 1269, 1279, 1304, 1305, 1310, 1331, 1350, 1352, 1365, 1388, 1392, 1401, 1416, 1426, 1477, 1484, 1488, 1491, 1497, 1499, 1501, 1506, 1508, 1515, 1521, 1603, 1704, 3003, 3022, 3029, 3033, 3036, 3048, 3053, 3059, 3085, 3087, 3090, 3097, 3099, 3103, 3106, 3110, 3119, 3127, 3137, 3288, 3577, 3669
Zero-point energy: 914.9 kJ/mol
Entropy at 298.15 K (vibrations below 60 cm^-1 counted as 60): 557.2 J/(mol K)
Rotational constants (GHz): 0.680, 0.295, 0.237